Calculated positions (Å), a relaxed molecule. Atoms in the order of the SMILES, hydrogens last

C[Si](C)(C)/C(=C/CC#N)C1CC1:

Double bond: C5=C6
Triple bond: C8#N9

{"atoms": ["C", "Si", "C", "C", "C", "C", "C", "C", "N", "C", "C", "C", "H", "H", "H", "H", "H", "H", "H", "H", "H", "H", "H", "H", "H", "H", "H", "H", "H"],
 "positions": [[-2.328, 0.569, 1.103], [-1.289, -0.795, 0.358], [-2.118, -1.416, -1.198], [-1.127, -2.181, 1.6], [0.415, -0.165, -0.126], [1.5, -0.595, 0.536], [2.935, -0.274, 0.19], [3.527, 0.659, 1.152], [3.97, 1.405, 1.917], [0.497, 0.758, -1.301], [1.326, 2.016, -1.294], [-0.172, 2.11, -1.247], [-1.817, 1.047, 1.94], [-2.572, 1.338, 0.369], [-3.267, 0.158, 1.477], [-3.127, -1.773, -0.987], [-1.558, -2.238, -1.645], [-2.195, -0.619, -1.938], [-0.529, -3.006, 1.211], [-2.116, -2.572, 1.845], [-0.671, -1.84, 2.531], [1.381, -1.249, 1.393], [3.53, -1.187, 0.201], [3.009, 0.164, -0.803], [0.413, 0.262, -2.262], [1.827, 2.301, -2.207], [1.856, 2.264, -0.386], [-0.694, 2.456, -2.125], [-0.608, 2.405, -0.305]]}